Heats of reaction (calculated, gas phase, 298.15 K, machine-learned potential, ±2 kJ/mol)

reaction: type; reaction enthalpy (kJ/mol)
CC(F)CCF + C -> CC(C)F + CCF: exchange of groups with methane; 9
CC(F)CCF + ClCl -> CC(F)C(Cl)CF + Cl: chlorination of a saturated carbon; -116
CC(F)CCF + ClCl -> FCCC(F)CCl + Cl: chlorination of a saturated carbon; -110
CC(F)CCS + C -> CC + FCCCS: exchange of groups with methane; 32
CC(F)CCS + ClCl -> CC(F)(Cl)CCS + Cl: chlorination of a saturated carbon; -134
CC(F)CCS + ClCl -> CC(F)C(Cl)CS + Cl: chlorination of a saturated carbon; -122
CC(F)CCS + C -> CCC(C)F + CS: exchange of groups with methane; 15
CC(F)CCS(C)(=O)=O + ClCl -> CC(F)CCS(=O)(=O)CCl + Cl: chlorination of a saturated carbon; -96
CC(F)CCS(C)(=O)=O + C -> CCC(C)F + CS(C)(=O)=O: exchange of groups with methane; 13
CC(F)CCS(C)(=O)=O + C -> CC(C)F + CCS(C)(=O)=O: exchange of groups with methane; 10
CC(F)CCS(C)(=O)=O + ClCl -> CS(=O)(=O)CCC(F)CCl + Cl: chlorination of a saturated carbon; -110
CC(N)CCC(C)(C)C + C -> CC + CC(C)(C)CCCN: exchange of groups with methane; 25
CC(N)CCC(C)(C)C + ClCl -> CC(C)(C)CCC(C)(N)Cl + Cl: chlorination of a saturated carbon; -158
CC(N)CCC(C)(C)C + ClCl -> CC(C)(C)CCC(N)CCl + Cl: chlorination of a saturated carbon; -122